Calculated bond dissociation enthalpy by substituent (gas phase, 298.15 K, machine-learned potential, ±0.02 eV)

substituent,molecule,product,bond dissociation enthalpy (eV)
silyl,C=CC(OC(=O)C[SiH3])S(C)(=O)=O,C=C[C](OC(=O)C[SiH3])S(C)(=O)=O + [H],3.693
H,C=CC(OC(C)=O)S(C)(=O)=O,C=C[C](OC(C)=O)S(C)(=O)=O + [H],3.744
chloromethyl,C=CC(OC(=O)CCCl)S(C)(=O)=O,C=C[C](OC(=O)CCCl)S(C)(=O)=O + [H],3.751
formyl,C=CC(OC(=O)CC=O)S(C)(=O)=O,C=C[C](OC(=O)CC=O)S(C)(=O)=O + [H],3.753
2-thienyl,C=CC(OC(=O)Cc1cccs1)S(C)(=O)=O,C=C[C](OC(=O)Cc1cccs1)S(C)(=O)=O + [H],3.824